Reaction energies, computed (isolated molecules, 298.15 K, machine-learned potential, ±3 kJ/mol)

| reaction | type | reaction enthalpy (kJ/mol) | Gibbs energy of reaction (kJ/mol) |
| --- | --- | --- | --- |
| CN(C)C(N)C(=O)NCC(=O)O + chlorine (ClCl) ⇌ CN(C)C(N)(Cl)C(=O)NCC(=O)O + hydrogen chloride (Cl) | chlorination of a saturated carbon | -131 | -130 |
| CN(C)C(N)C(=O)NCC(=O)O + methanol (CO) ⇌ COC(=O)CNC(=O)C(N)N(C)C + water (O) | esterification with methanol | -21 | -17 |
| CN(C)C(N)C(=O)NCC(=O)O + methane (C) ⇌ acetic acid (CC(=O)O) + CNC(=O)C(N)N(C)C | exchange of groups with methane | 13 | -2 |
| CN(C)C(N)C(=O)NCC(=O)O + water (O) ⇌ CN(C)C(N)C(=O)O + glycine (NCC(=O)O) | hydrolysis of the C(=O)-N bond | 41 | 31 |
| CN(C)C(N)C(=O)NCC(=O)O + methane (C) ⇌ CCNC(=O)C(N)N(C)C + formic acid (O=CO) | exchange of groups with methane | 35 | 25 |
| CN(C)C(N)C(=O)NCC(=O)O + chlorine (ClCl) ⇌ CN(C)C(N)C(=O)NC(Cl)C(=O)O + hydrogen chloride (Cl) | chlorination of a saturated carbon | -103 | -102 |
| CN(C)C(N)C(=O)NCC(=O)O ⇌ CNC(=O)C(N)N(C)C + carbon dioxide (O=C=O) | loss of carbon dioxide | -25 | -74 |
| CN(C)C(N)C(=O)NCC(=O)O + methylamine (CN) ⇌ CNC(=O)CNC(=O)C(N)N(C)C + water (O) | condensation of the acid with methylamine | -30 | -30 |
| CN(C)C(N)C(=O)NCC(C)(C)C + chlorine (ClCl) ⇌ CN(CCl)C(N)C(=O)NCC(C)(C)C + hydrogen chloride (Cl) | chlorination of a saturated carbon | -131 | -129 |
| CN(C)C(N)C(=O)NCC(C)(C)C + methane (C) ⇌ ethane (CC) + CC(C)CNC(=O)C(N)N(C)C | exchange of groups with methane | 24 | 17 |
| CN(C)C(N)C(=O)NCC(C)(C)C + methane (C) ⇌ CC(=O)NCC(C)(C)C + CN(C)CN | exchange of groups with methane | 34 | 17 |
| CN(C)C(N)C(=O)NCC(C)(C)C + chlorine (ClCl) ⇌ CN(C)C(N)C(=O)NC(Cl)C(C)(C)C + hydrogen chloride (Cl) | chlorination of a saturated carbon | -128 | -126 |
| CN(C)C(N)C(=O)NCC(C)(C)C + water (O) ⇌ CC(C)(C)CN + CN(C)C(N)C(=O)O | hydrolysis of the C(=O)-N bond | 51 | 42 |
| CN(C)C(N)C(=O)NCC(F)(F)F + methane (C) ⇌ CCNC(=O)C(N)N(C)C + fluoroform (FC(F)F) | exchange of groups with methane | 31 | 22 |
| CN(C)C(N)C(=O)NCC(F)(F)F + water (O) ⇌ CN(C)C(N)C(=O)O + NCC(F)(F)F | hydrolysis of the C(=O)-N bond | 36 | 28 |
| CN(C)C(N)C(=O)NCC(F)(F)F + chlorine (ClCl) ⇌ CN(CCl)C(N)C(=O)NCC(F)(F)F + hydrogen chloride (Cl) | chlorination of a saturated carbon | -129 | -126 |
| CN(C)C(N)C(=O)NCC(F)(F)F + methane (C) ⇌ CC(N)N(C)C + O=CNCC(F)(F)F | exchange of groups with methane | 51 | 39 |
| CN(C)C(N)C(=O)NCC(F)(F)F + chlorine (ClCl) ⇌ CN(C)C(N)C(=O)NC(Cl)C(F)(F)F + hydrogen chloride (Cl) | chlorination of a saturated carbon | -110 | -107 |